Distorted molecules, calculated positions (Å) and forces (eV/Å, ±0.009). Atoms in the order of the SMILES, hydrogens last

C=CCCSCO

Energy above the relaxed shape: 3.22 eV

{"atoms": ["C", "C", "C", "C", "S", "C", "O", "H", "H", "H", "H", "H", "H", "H", "H", "H", "H"],
 "positions": [[1.54, 2.79, -0.14], [1.25, 1.54, -0.56], [0.69, 0.65, 0.29], [-0.87, 0.23, -0.07], [-1.78, -0.96, 0.82], [-0.66, -2.46, 0.38], [-0.93, -2.74, -0.8], [2.01, 3.54, -0.89], [1.41, 3.11, 0.92], [1.36, 1.32, -1.51], [1.21, -0.33, 0.42], [0.46, 0.95, 1.39], [-0.89, -0.12, -1.14], [-1.38, 1.08, -0.1], [-1.19, -3.19, 1.19], [0.28, -2.35, 0.59], [-1.94, -2.95, -1.08]],
 "forces": [[1.02, 0.83, -1.24], [1.3, 5.99, 1.9], [-5.14, -5.71, 6.21], [3.86, -2.32, -3.22], [1.08, -0.72, 1.64], [-8.23, 0.03, 8.17], [-3.51, -3.32, -9.88], [-0.93, -1.2, 1.51], [0.11, -0.26, -1.01], [0.68, -1.12, -4.37], [-0.05, 0.54, -0.38], [1.18, 0.16, -1.74], [0.22, 0.39, 0.95], [-2.24, 3.69, 0.13], [1.58, 1.1, -1.42], [5.28, 0.93, 1.0], [3.8, 0.98, 1.74]]}

C#CC[C@H]1O[C@H]1c1ccccc1

Energy above the relaxed shape: 9.12 eV

{"atoms": ["C", "C", "C", "C", "O", "C", "C", "C", "C", "C", "C", "C", "H", "H", "H", "H", "H", "H", "H", "H", "H", "H"],
 "positions": [[2.3, -2.44, 1.77], [1.34, -1.7, 2.08], [0.37, -0.57, 2.29], [-0.83, -1.24, 1.69], [-2.16, 0.05, 1.48], [-1.59, -0.5, 0.42], [-0.72, 0.08, -0.43], [-0.63, 1.74, -0.33], [-0.01, 2.45, -1.27], [0.59, 1.85, -2.32], [0.43, 0.31, -2.59], [-0.23, -0.46, -1.83], [2.91, -2.99, 1.59], [0.71, 0.44, 1.73], [0.21, -0.36, 3.22], [-1.26, -2.02, 2.11], [-2.14, -1.53, -0.12], [-1.22, 1.95, 0.63], [0.05, 3.32, -1.3], [1.07, 2.46, -3.15], [1.09, -0.19, -3.45], [-0.18, -1.51, -1.94]],
 "forces": [[-15.45, 13.22, 4.74], [3.04, -0.52, -0.51], [1.22, -0.75, -6.57], [-0.41, 6.95, -3.35], [0.76, -0.68, 1.38], [-1.54, -8.38, 2.04], [3.36, 7.81, -7.54], [-2.88, -7.59, 3.76], [0.25, -11.89, -1.14], [0.32, -3.85, -3.27], [5.36, 5.94, -4.5], [-3.18, -1.07, 7.99], [12.59, -11.39, -3.84], [-0.78, -2.53, 0.96], [-0.58, 1.07, 5.47], [-2.03, -3.36, 1.89], [0.79, 2.92, 1.2], [1.21, 0.68, -1.74], [0.7, 14.14, 0.28], [-0.52, -0.91, 1.28], [-1.8, 1.5, 1.71], [-0.44, -1.31, -0.24]]}

[N-]=[N+]=NC(=O)CCN

Energy above the relaxed shape: 0.30 eV

{"atoms": ["N", "N", "N", "C", "O", "C", "C", "N", "H", "H", "H", "H", "H", "H"],
 "positions": [[-3.14, -0.43, 2.74], [-2.07, -0.36, 2.4], [-0.74, -0.32, 2.08], [-0.64, 0.05, 0.75], [-1.55, 0.3, -0.02], [0.82, 0.1, 0.42], [1.07, 0.45, -1.03], [0.58, -0.62, -1.9], [1.24, -0.88, 0.66], [1.28, 0.82, 1.09], [2.15, 0.53, -1.18], [0.63, 1.42, -1.25], [-0.43, -0.58, -1.94], [0.91, -0.48, -2.85]],
 "forces": [[1.19, 0.05, -0.32], [1.78, 0.04, -0.34], [-3.77, -0.34, 1.61], [0.86, 0.1, -0.47], [-0.4, 0.02, -0.02], [0.25, 0.09, -0.38], [0.05, 0.01, 0.0], [0.02, -0.01, -0.04], [0.01, 0.01, -0.03], [0.02, 0.02, -0.04], [0.01, 0.0, -0.02], [0.0, 0.0, 0.0], [-0.01, 0.01, 0.02], [-0.01, 0.0, 0.02]]}

CCC[C@H](F)[S@@](C)=O

Energy above the relaxed shape: 3.61 eV

{"atoms": ["C", "C", "C", "C", "F", "S", "C", "O", "H", "H", "H", "H", "H", "H", "H", "H", "H", "H", "H"],
 "positions": [[1.39, -1.84, -2.3], [0.8, -0.51, -1.77], [0.4, -0.69, -0.05], [-0.19, 0.5, 0.38], [0.76, 1.54, 0.6], [-0.89, 0.29, 2.09], [-1.51, 1.95, 2.34], [-2.16, -0.5, 1.81], [0.57, -2.57, -2.14], [1.82, -1.76, -3.19], [2.23, -2.17, -1.67], [-0.06, -0.28, -2.19], [1.67, 0.24, -1.63], [1.23, -0.98, 0.42], [-0.47, -1.48, -0.03], [-1.06, 1.1, -0.16], [-0.63, 2.79, 2.32], [-2.05, 2.32, 1.73], [-2.02, 2.1, 3.27]],
 "forces": [[-2.36, -0.02, 5.14], [6.14, -1.76, 5.81], [-3.81, -2.85, -7.07], [-2.44, 6.06, 2.21], [0.27, -0.56, -0.45], [-2.14, -0.53, -0.59], [9.22, -0.72, 7.42], [1.18, 0.25, 0.47], [0.82, 0.08, -0.89], [0.97, 0.18, -4.23], [-0.23, 0.12, 0.33], [-3.81, 1.8, -2.33], [-1.86, -0.51, -1.01], [3.1, -1.11, 2.11], [1.86, 1.18, 0.17], [1.64, -2.1, 0.43], [-1.44, -2.28, 0.35], [-7.24, 3.44, -8.65], [0.12, -0.68, 0.76]]}